Enthalpies of isomers (computed, isolated molecules, 298.15 K)

C7H13NO (±0.8 kJ/mol):

isomer: ΔH relative to the lowest isomer listed (kJ/mol)
O[C@H]1NC[C@@H]2CCC[C@H]21: 38
O[C@H]1NC[C@H]2CCC[C@@H]21: 43
O[C@H]1NC[C@H]2CCC[C@H]21: 4
O[C@H]1NC[C@@H]2CCC[C@@H]21: 0

C10H14O2 (±2 kJ/mol):

C=C[C@H]1C=CCC[C@@H]1C(=O)OC: 0
O=C(O)C[C@H]1C[C@@H]1/C=C/C1CC1: 86
C=CCCOC(=O)/C=C/C1CC1: 98
C#CCCC(=O)O[C@H](C)CC=C: 114
C=C/C=C(\CCO)C(=O)C1CC1: 114

C5H6N2O3S (±0.9 kJ/mol):

CS(=O)(=O)/C=N/C(=O)CC#N: 9
CS(=O)(=O)/C=N\C(=O)CC#N: 0

C7H8BrF3O (±0.9 kJ/mol):

FC(F)(F)O[C@H]1CCC=C[C@H]1Br: 6
FC(F)(F)O[C@H]1CCC=C[C@@H]1Br: 0

C10H13BO2 (±2 kJ/mol):

C=CC[C@H](B(O)O)c1ccccc1: 90
OB(O)c1ccc2c(c1)CCCC2: 0
OB(O)c1ccc(C2CCC2)cc1: 96
C=CCCc1cccc(B(O)O)c1: 80
C=C(C)Cc1cccc(B(O)O)c1: 64
OB(O)c1cccc(C2CCC2)c1: 96
OB(O)[C@H]1CCc2ccccc2C1: 19
CC/C=C/c1cccc(B(O)O)c1: 63

C6H10O2 (±0.8 kJ/mol):

C=C[C@H]1O[C@@H]1COC: 0
C=C[C@H]1O[C@H]1COC: 5